Conformers of Cc1nsc(SCc2ccc(CN)cc2)n1, computed (gas phase, atoms numbered as in the SMILES, hydrogens last, ±0.1 kcal/mol)

conformer,shape,energy above the lowest (kcal/mol)
1,S4-C5-S6-C7 -161°; C5-S6-C7-C8 73°; S6-C7-C8-C9 -109°; C10-C11-C12-N13 136°; C11-C12-N13-H26 178°,0.00
2,S4-C5-S6-C7 162°; C5-S6-C7-C8 -72°; S6-C7-C8-C9 110°; C10-C11-C12-N13 -94°; C11-C12-N13-H26 -59°,0.07
3,S4-C5-S6-C7 -165°; C5-S6-C7-C8 74°; S6-C7-C8-C9 -111°; C10-C11-C12-N13 -89°; C11-C12-N13-H26 -58°,0.11
4,S4-C5-S6-C7 -179°; C5-S6-C7-C8 -180°; S6-C7-C8-C9 -96°; C10-C11-C12-N13 -138°; C11-C12-N13-H26 66°,0.30
5,S4-C5-S6-C7 -179°; C5-S6-C7-C8 178°; S6-C7-C8-C9 95°; C10-C11-C12-N13 -88°; C11-C12-N13-H26 -58°,0.41